Calculated conformers (isolated molecules, atoms numbered as in the SMILES, hydrogens last, machine-learned potential, ±0.004 eV)

ONc1cc(Cl)ccc1F

conformer: shape, energy above the lowest (eV)
1: H11-O1-N2-C3 123°; O1-N2-C3-C4 -28°, 0.000
2: H11-O1-N2-C3 112°; O1-N2-C3-C4 122°, 0.091
3: H11-O1-N2-C3 57°; O1-N2-C3-C4 27°, 0.116

ONc1cc(F)ccc1Cl

1: H11-O1-N2-C3 123°; O1-N2-C3-C4 -26°, 0.000
2: H11-O1-N2-C3 59°; O1-N2-C3-C4 26°, 0.113
3: H11-O1-N2-C3 110°; O1-N2-C3-C4 116°, 0.132

ONc1cc(F)cnn1

1: H10-O1-N2-C3 127°; O1-N2-C3-C4 -34°, 0.000
2: H10-O1-N2-C3 -7°; O1-N2-C3-C4 -170°; hydrogen bond O1-H···N9 1.90 Å, 0.078

ONc1cc(NCc2nnno2)cc(COc2cnccn2)n1

1: H24-O1-N2-C3 125°; O1-N2-C3-C4 -29°; C4-C5-N6-C7 -163°; C5-N6-C7-C8 61°; N6-C7-C8-N9 -146°, 0.000
2: H24-O1-N2-C3 -126°; O1-N2-C3-C4 29°; C4-C5-N6-C7 -15°; C5-N6-C7-C8 -169°; N6-C7-C8-N9 11°, 0.012
3: H24-O1-N2-C3 -122°; O1-N2-C3-C4 29°; C4-C5-N6-C7 19°; C5-N6-C7-C8 59°; N6-C7-C8-N9 -133°, 0.059
4: H24-O1-N2-C3 -126°; O1-N2-C3-C4 30°; C4-C5-N6-C7 -15°; C5-N6-C7-C8 -178°; N6-C7-C8-N9 -135°, 0.072
5: H24-O1-N2-C3 7°; O1-N2-C3-C4 169°; C4-C5-N6-C7 -164°; C5-N6-C7-C8 62°; N6-C7-C8-N9 31°; hydrogen bond O1-H···N23 1.89 Å, 0.099

ONc1cc(O)cc2c1CCCC2

1: H14-O1-N2-C3 -123°; O1-N2-C3-C4 19°; C4-C5-O6-H17 0°, 0.000
2: H14-O1-N2-C3 124°; O1-N2-C3-C4 116°; C4-C5-O6-H17 -178°, 0.060
3: H14-O1-N2-C3 51°; O1-N2-C3-C4 22°; C4-C5-O6-H17 2°, 0.100
4: H14-O1-N2-C3 -48°; O1-N2-C3-C4 117°; C4-C5-O6-H17 2°, 0.172
5: H14-O1-N2-C3 -132°; O1-N2-C3-C4 -114°; C4-C5-O6-H17 178°, 0.216

ONc1cc(OC(F)(F)F)ccc1Cl

1: H15-O1-N2-C3 123°; O1-N2-C3-C4 -26°; C4-C5-O6-C7 -179°; C5-O6-C7-F8 179°, 0.000
2: H15-O1-N2-C3 -124°; O1-N2-C3-C4 26°; C4-C5-O6-C7 0°; C5-O6-C7-F8 61°, 0.001
3: H15-O1-N2-C3 59°; O1-N2-C3-C4 25°; C4-C5-O6-C7 179°; C5-O6-C7-F8 61°, 0.116
4: H15-O1-N2-C3 110°; O1-N2-C3-C4 117°; C4-C5-O6-C7 178°; C5-O6-C7-F8 -59°, 0.132
5: H15-O1-N2-C3 -110°; O1-N2-C3-C4 -117°; C4-C5-O6-C7 -4°; C5-O6-C7-F8 -178°, 0.136